Heats of reaction (calculated, gas phase, 298.15 K, ±0.6 kcal/mol):

reaction: reaction enthalpy (kcal/mol) | Gibbs energy of reaction (kcal/mol)
CC(=O)O + Nc1c[nH]c(N)n1 ⇌ CC(=O)Nc1c[nH]c(N)n1 + O: -5.8 | -4.3
CC(=O)Nc1nc(N)[nH]c1[N+](=O)[O-] + O ⇌ CC(=O)Nc1c[nH]c(N)n1 + O[N+](=O)[O-]: 30.1 | 27.8
Nc1nc(NC(=O)CCl)c[nH]1 + Cl ⇌ CC(=O)Nc1c[nH]c(N)n1 + ClCl: 26.8 | 25.7
CC + Nc1nc(NC=O)c[nH]1 ⇌ CC(=O)Nc1c[nH]c(N)n1 + C: -8.7 | -8.5
N#CC1(Cl)CCN(F)CC1 + Cl ⇌ N#CC1CCN(F)CC1 + ClCl: 26.6 | 25.8
C#N + CC1CCN(F)CC1 ⇌ N#CC1CCN(F)CC1 + C: -8.1 | -7.7
N#CC1CCN(F)C(Cl)C1 + Cl ⇌ N#CC1CCN(F)CC1 + ClCl: 28.0 | 27.4
NC(=O)C1CCN(F)CC1 ⇌ N#CC1CCN(F)CC1 + O: 16.4 | 5.2
CC(O)CC(O)CC1CC1 ⇌ C=CCC(O)CC1CC1 + O: 13.4 | 1.4
CC(Br)CC(O)CC1CC1 ⇌ C=CCC(O)CC1CC1 + Br: 18.7 | 7.6
C=CCC(O)CC1CC1Cl + Cl ⇌ C=CCC(O)CC1CC1 + ClCl: 27.5 | 26.9
CC(Cl)CC(O)CC1CC1 ⇌ C=CCC(O)CC1CC1 + Cl: 18.0 | 7.3